Calculated positions (Å) and forces (meV/Å, ±9), distorted molecules. Atoms in the order of the SMILES, hydrogens last

C=C[C@@H](CO)C[C@@H](C#CC)C=C

Energy above the relaxed shape: 292 meV

28
positions, forces
C 1.263 2.714 -2.721 -10 -12 30
C 0.418 1.790 -2.265 19 -125 -25
C 0.293 1.393 -0.826 -851 367 200
C -1.152 1.571 -0.351 -177 399 -101
O -2.051 0.682 -0.990 28 12 5
C 0.719 -0.034 -0.615 4801 177 -1133
C 0.759 -0.588 0.793 -697 -115 523
C -0.587 -1.068 1.139 -81 -156 395
C -1.680 -1.509 1.403 -9 -8 -5
C -3.002 -2.029 1.745 -34 18 -9
C 1.744 -1.716 0.961 -7 43 -214
C 2.782 -1.678 1.792 -15 26 17
H 1.928 3.244 -2.051 14 -1 0
H 1.313 2.965 -3.771 -12 4 14
H -0.242 1.274 -2.955 7 6 10
H 0.913 2.068 -0.225 37 -127 19
H -1.483 2.579 -0.598 -66 12 31
H -1.207 1.455 0.734 11 -9 34
H -1.989 -0.154 -0.517 -12 -7 -3
H 1.870 -0.040 -0.957 -2186 -20 603
H 0.292 -0.713 -1.315 -779 -499 -375
H 1.035 0.210 1.488 13 23 -22
H -2.916 -2.887 2.408 6 -6 7
H -3.595 -1.267 2.247 8 -8 -2
H -3.539 -2.342 0.852 -5 -6 -5
H 1.570 -2.589 0.340 4 10 7
H 3.472 -2.505 1.864 -16 1 9
H 2.963 -0.819 2.424 7 0 -10

C#CC1=C[C@@H](C(F)(F)F)C1

Energy above the relaxed shape: 293 meV

15
positions, forces
C -3.456 -0.670 -0.967 1842 286 773
C -2.285 -0.531 -0.623 -2114 -402 -1166
C -0.919 -0.421 -0.310 -1765 418 1986
C 0.222 -0.709 -0.879 2507 -216 -147
C 1.040 -0.277 0.364 1005 -64 -1462
C 1.987 0.906 0.138 -1035 85 204
F 3.015 0.610 -0.652 9 -173 -21
F 2.479 1.301 1.320 84 196 -117
F 1.356 1.968 -0.423 340 -544 375
C -0.301 0.026 1.017 -888 2450 751
H -4.490 -0.772 -1.173 -87 -5 -81
H 0.529 -1.114 -1.829 -80 29 -115
H 1.639 -1.053 0.841 -81 -48 -37
H -0.463 1.173 1.244 271 -2262 -348
H -0.524 -0.559 1.928 -8 252 -595

ClCC1C=CCC=C1

Energy above the relaxed shape: 311 meV

17
positions, forces
Cl -0.019 1.928 2.924 26 -370 -159
C 0.177 0.342 2.089 97 473 281
C -0.592 0.261 0.815 -2214 442 -795
C -0.563 -1.140 0.271 -331 -712 859
C -0.067 -1.475 -0.923 -506 180 588
C 0.451 -0.461 -1.888 1262 -2245 -1369
C 0.392 0.907 -1.438 -1261 1881 2779
C -0.169 1.246 -0.215 2044 944 -1922
H -0.159 -0.424 2.756 -175 -285 562
H 1.219 0.206 1.894 706 34 7
H -1.667 0.532 1.066 942 -451 -100
H -0.986 -1.928 0.944 491 683 -682
H -0.102 -2.525 -1.179 147 75 -332
H -0.052 -0.587 -2.856 -161 69 106
H 1.502 -0.767 -2.159 -650 420 296
H 0.772 1.694 -2.086 -157 -147 135
H -0.124 2.319 0.085 -261 -988 -253

CN(CC1CCC1)C(=O)CS

Energy above the relaxed shape: 1104 meV

26
positions, forces
C 1.444 1.290 1.202 -34 -83 -68
N 1.073 0.878 -0.137 863 -344 1162
C 1.171 -0.550 -0.420 -85 208 86
C 0.136 -1.361 0.329 20 -48 -54
C -0.037 -2.845 -0.063 -17 -25 46
C -1.559 -2.669 0.137 11 5 -18
C -1.357 -1.145 -0.014 34 -10 18
C 0.362 1.654 -0.998 5572 5780 13515
O -0.035 1.284 -1.928 -6536 -6058 -15364
C 0.107 3.098 -0.617 180 556 637
S -1.282 3.224 0.549 8 28 -30
H 2.288 0.682 1.523 35 0 45
H 1.759 2.329 1.223 2 -9 6
H 0.627 1.163 1.913 8 8 63
H 2.179 -0.877 -0.155 20 -38 -21
H 1.034 -0.676 -1.492 18 -56 3
H 0.286 -1.278 1.408 4 8 -5
H 0.205 -2.992 -1.116 4 3 -19
H 0.479 -3.597 0.530 -4 -2 -3
H -1.854 -2.931 1.152 -4 5 0
H -2.222 -3.166 -0.565 -11 -6 -1
H -1.463 -0.825 -1.050 -18 -14 -5
H -1.935 -0.484 0.627 -11 18 6
H 0.951 3.577 -0.127 -46 79 9
H -0.128 3.635 -1.529 2 -1 -20
H -2.172 2.629 -0.252 -11 -5 10